Geometry of NC(=O)c1c(S(=O)(=O)CO)nc(/C=N/c2ccccc2)n1CCO, C14H16N4O5S (calculated, gas phase, Å, at the energy minimum)

40
NC(=O)c1c(S(=O)(=O)CO)nc(/C=N/c2ccccc2)n1CCO
H 1.6153 1.2625 -1.1417
H -1.7452 -3.4641 1.4136
O -3.2599 -3.2714 0.0803
C -0.0086 1.6484 -2.4965
C 1.8352 2.9952 4.1476
O 0.8462 -1.0209 -4.0471
C 0.4726 0.3930 1.1126
H -0.8541 -3.5926 -3.3117
C 1.6500 2.1356 3.0715
C 0.2384 -1.8291 -3.3600
H 2.5338 2.7302 4.9283
H -2.3659 -5.0273 0.7896
C 0.0847 3.7000 2.1031
H -0.5842 3.9643 1.2958
C 1.0651 0.7428 -1.9204
S -0.8784 -4.0920 -0.6911
C -0.3196 -2.4286 -0.8259
O -0.9672 2.0293 -1.5351
H -0.2771 5.4806 3.2328
C 0.7607 2.4813 2.0530
N 0.4907 -0.4502 -1.2843
H -0.4968 2.1906 -0.7056
O 0.1768 -4.9134 -0.1890
C 0.2730 -0.5867 0.0521
H -0.2204 -3.0707 -4.8571
C 0.0994 -1.6267 -1.8836
H 0.5040 -0.0583 2.1048
N -0.3324 -2.9306 -3.8694
C 0.2614 4.5449 3.1900
N -0.1910 -1.7870 0.3589
O -1.5571 -4.4710 -1.9111
C -2.1612 -3.9787 0.5535
N 0.5396 1.6556 0.9274
H 2.2162 1.2166 3.0041
H -0.5358 1.1349 -3.2976
C 1.1364 4.1954 4.2148
H 1.2834 4.8612 5.0527
H 1.7383 0.4177 -2.7034
H -3.5640 -3.6987 -0.7269
H 0.4975 2.5177 -2.9289

Rotational constants (GHz): 0.380, 0.119, 0.101